**Calculated vibrations of C[C@H]1CCCC[C@@H]2SCCC[C@@H]12, C11H20S (isolated molecules, harmonic)**

Vibrational wavenumbers, cm⁻¹: 80, 99, 159, 173, 220, 240, 262, 277, 299, 313, 350, 354, 410, 425, 481, 504, 544, 621, 701, 729, 775, 814, 826, 847, 882, 901, 909, 924, 968, 984, 1006, 1014, 1052, 1055, 1075, 1093, 1106, 1133, 1135, 1152, 1172, 1205, 1227, 1242, 1248, 1274, 1294, 1295, 1310, 1326, 1332, 1361, 1370, 1378, 1386, 1389, 1390, 1396, 1408, 1414, 1423, 1470, 1484, 1485, 1492, 1494, 1498, 1503, 1513, 1515, 2999, 3006, 3012, 3016, 3019, 3024, 3026, 3029, 3032, 3034, 3039, 3053, 3064, 3065, 3070, 3074, 3076, 3103, 3104, 3124
Zero-point energy: 8.006 eV
Entropy at 298.15 K (vibrations below 60 cm^-1 counted as 60): 437.4 J/(mol K)
Rotational constants (GHz): 1.282, 0.656, 0.511